**Conformers of O=C(Cc1ccc(Cl)cc1)/N=C\C(F)(F)F, calculated (gas phase, atoms numbered as in the SMILES, hydrogens last, from a machine-learned potential, ±0.004 eV)**

{"conformer": "1", "shape": "O1-C2-C3-C4 145°; C2-C3-C4-C5 87°; O1-C2-N11-C12 -87°; N11-C12-C13-F14 0°", "delta_e_ev": 0.000}
{"conformer": "2", "shape": "O1-C2-C3-C4 -147°; C2-C3-C4-C5 90°; O1-C2-N11-C12 84°; N11-C12-C13-F14 3°", "delta_e_ev": 0.001}
{"conformer": "3", "shape": "O1-C2-C3-C4 -154°; C2-C3-C4-C5 91°; O1-C2-N11-C12 85°; N11-C12-C13-F14 -115°", "delta_e_ev": 0.003}